# Geometry and vibrations of NN[C@]1(OC(F)(F)F)NCC[C@H](/C=C/C=N/O)S1, C8H13F3N4O2S (computed, isolated molecules, Å, at the energy minimum)

Harmonic vibrations (cm^-1): 28, 36, 50, 88, 94, 113, 137, 143, 167, 187, 200, 232, 264, 279, 303, 313, 339, 371, 383, 403, 418, 433, 448, 469, 488, 515, 537, 561, 591, 632, 655, 676, 691, 705, 729, 756, 849, 855, 881, 919, 932, 956, 983, 986, 1007, 1032, 1058, 1078, 1128, 1156, 1186, 1189, 1202, 1215, 1240, 1248, 1269, 1280, 1283, 1295, 1306, 1331, 1338, 1348, 1398, 1406, 1447, 1475, 1485, 1497, 1504, 1656, 1687, 1703, 3025, 3043, 3064, 3079, 3116, 3125, 3143, 3192, 3511, 3522, 3556, 3616, 3843
Zero-point energy: 147.4 kcal/mol
Entropy at 298.15 K (vibrations below 60 cm^-1 counted as 60): 567.9 J/(mol K)
Rotational constants (GHz): 0.703, 0.173, 0.167

31
NN[C@]1(OC(F)(F)F)NCC[C@H](/C=C/C=N/O)S1 C8H13F3N4O2S
C -2.10 -3.45 1.43
F 0.60 0.09 -3.07
N 2.73 1.91 -0.16
H 4.42 1.00 0.30
N 0.58 2.45 0.34
C 1.29 1.23 -2.89
H -0.96 0.63 1.79
F 1.04 2.00 -3.94
N 3.70 0.91 -0.40
H -0.64 -2.41 -0.51
C -0.65 -0.25 -0.14
H 2.94 2.81 -0.58
H 4.09 0.96 -1.32
N -2.83 -3.77 2.43
C -1.27 0.81 0.76
O -3.02 -5.16 2.47
H -1.72 -4.21 0.75
F 2.59 0.90 -2.92
C 1.38 1.56 -0.43
H -2.19 -1.35 1.92
C -0.86 2.21 0.32
H 0.94 2.42 1.28
S 1.18 -0.22 -0.07
H -2.36 0.72 0.71
C -1.03 -1.66 0.17
O 0.93 1.91 -1.80
H -3.57 -5.27 3.25
H -1.32 2.95 0.97
C -1.78 -2.06 1.21
H -0.92 -0.04 -1.18
H -1.22 2.40 -0.69